Calculated electron affinities of radicals (isolated molecules, 298.15 K, machine-learned potential, ±0.02 eV):

radical                       anion                          electron affinity (eV)
BrC1=Cc2ccccc2[N]1            Brc1cc2ccccc2[n-]1             2.811
BrC1=Cc2cccc(C3CC3)c2[N]1     Brc1cc2cccc(C3CC3)c2[n-]1      2.813
Brc1cccc2c1[N]C(c1ccccc1)=C2  Brc1cccc2cc(-c3ccccc3)[n-]c12  2.932